Distorted molecules: calculated positions (Å), displacements from the relaxed shape (Å), forces (eV/Å, ±0.009) and work on the way back, half of force times distance (eV); atoms in the order of the SMILES, hydrogens last

**CC(=O)O[C@H](O)[C@@H](O)CCCO**

{"atoms": ["C", "C", "O", "O", "C", "O", "C", "O", "C", "C", "C", "O", "H", "H", "H", "H", "H", "H", "H", "H", "H", "H", "H", "H", "H", "H"],
 "positions": [[-1.877, 3.753, 0.688], [-1.465, 2.286, 0.642], [-1.183, 1.704, 1.641], [-1.56, 1.759, -0.512], [-1.298, 0.347, -0.825], [-2.43, -0.341, -0.181], [0.046, -0.196, -0.259], [-0.161, -0.726, 1.063], [0.526, -1.269, -1.218], [2.025, -1.779, -0.94], [2.313, -2.526, 0.244], [2.399, -1.744, 1.483], [-1.184, 4.263, -0.004], [-2.92, 3.811, 0.401], [-1.719, 4.16, 1.684], [-1.357, 0.295, -1.937], [-2.056, -0.725, 0.666], [0.788, 0.71, -0.305], [-0.447, 0.158, 1.602], [0.398, -0.967, -2.199], [-0.172, -2.174, -1.006], [2.61, -0.826, -1.005], [2.223, -2.397, -1.831], [3.318, -2.927, 0.154], [1.621, -3.311, 0.434], [1.506, -1.333, 1.658]],
 "displacements": [[-0.011, 0.016, 0.012], [0.014, -0.004, -0.036], [-0.001, 0.034, -0.037], [-0.062, -0.025, 0.043], [0.026, -0.005, -0.056], [-0.045, 0.013, 0.08], [0.019, -0.015, -0.004], [-0.026, -0.037, -0.001], [0.003, 0.031, -0.062], [0.041, -0.062, 0.038], [-0.015, -0.027, -0.038], [-0.012, -0.039, 0.037], [0.036, -0.024, 0.0], [-0.033, -0.02, 0.089], [0.068, 0.025, 0.002], [0.003, -0.013, -0.083], [0.027, 0.026, 0.099], [0.042, 0.066, -0.047], [-0.046, 0.083, -0.002], [0.0, -0.005, -0.012], [-0.035, -0.012, 0.019], [-0.018, 0.011, 0.019], [-0.023, -0.052, 0.001], [0.006, 0.022, -0.003], [0.012, 0.004, 0.017], [-0.023, 0.012, 0.064]],
 "forces": [[1.1, -0.499, -0.468], [-1.195, 2.0, 1.095], [1.191, -1.514, 2.273], [0.495, -0.536, -3.668], [-2.203, -0.621, 2.425], [2.154, 0.057, -0.567], [0.409, 1.547, -0.623], [-0.337, 3.123, 0.56], [0.197, -3.175, 3.933], [-2.032, 2.97, -3.39], [1.149, 0.26, 3.357], [-1.108, 0.314, -0.615], [-0.77, 0.117, 0.077], [0.038, 0.307, -0.262], [-0.1, -0.255, -0.058], [-0.186, 0.087, 1.104], [-0.346, 0.547, -1.44], [-1.082, -1.545, 0.484], [0.649, -2.327, -1.406], [-0.006, 0.599, -1.911], [0.938, 1.309, -0.629], [0.103, -0.99, 0.072], [0.327, 0.199, 0.311], [-0.008, -0.29, 0.042], [-0.609, -0.905, -0.154], [1.234, -0.778, -0.542]],
 "work": [[0.013], [0.032], [0.068], [0.088], [0.095], [0.071], [0.006], [0.054], [0.171], [0.198], [0.076], [0.011], [0.015], [0.015], [0.007], [0.047], [0.069], [0.085], [0.11], [-0.01], [0.03], [0.006], [0.009], [0.003], [0.007], [0.036]]}

Sum of the work: 1.311 eV. Energy above the relaxed shape: 1.342 eV

**CC#C/C=C/C=C\C=C\[SiH3]**

{"atoms": ["C", "C", "C", "C", "C", "C", "C", "C", "C", "Si", "H", "H", "H", "H", "H", "H", "H", "H", "H", "H", "H", "H"],
 "positions": [[-1.14, -3.22, -4.077], [-0.967, -1.965, -3.537], [-0.865, -0.93, -2.908], [-0.674, 0.411, -2.284], [-0.232, 0.597, -1.033], [-0.191, 1.804, -0.394], [0.255, 2.099, 0.86], [0.565, 1.105, 1.948], [0.917, 1.454, 3.18], [1.297, 0.213, 4.48], [-0.225, -3.826, -4.024], [-2.001, -3.804, -3.623], [-1.349, -3.154, -5.246], [-0.934, 1.343, -2.806], [-0.134, -0.411, -0.424], [-0.364, 2.683, -1.048], [0.28, 3.16, 1.197], [0.445, 0.185, 1.688], [0.972, 2.621, 3.424], [0.462, 0.43, 5.58], [2.686, 0.314, 4.966], [1.154, -1.126, 3.815]],
 "displacements": [[0.011, 0.032, 0.008], [0.009, -0.003, -0.11], [-0.036, -0.033, -0.035], [-0.006, 0.038, -0.025], [0.061, 0.052, -0.06], [-0.049, -0.052, -0.003], [0.029, -0.032, -0.021], [0.023, -0.051, 0.041], [0.012, -0.038, 0.019], [-0.008, -0.024, 0.018], [0.02, 0.024, -0.017], [-0.034, 0.006, 0.005], [0.032, -0.037, -0.106], [-0.072, 0.098, 0.067], [-0.032, -0.079, -0.055], [-0.017, -0.009, 0.001], [-0.018, -0.01, 0.018], [-0.037, 0.078, 0.048], [0.015, 0.069, 0.027], [0.062, 0.061, -0.041], [-0.003, -0.092, 0.015], [-0.003, -0.016, -0.06]],
 "forces": [[-1.269, -3.428, -3.524], [0.186, 3.029, 1.934], [0.424, 2.014, 0.354], [-0.458, -0.979, -1.279], [-0.744, -5.622, 0.901], [1.163, 3.695, 0.937], [-0.314, -0.144, 1.379], [0.006, 6.402, -0.745], [0.357, 2.874, 1.069], [1.089, -0.612, -1.39], [-0.279, 0.063, 0.208], [1.057, 0.726, -0.492], [0.232, -0.114, 2.326], [0.031, -0.743, -0.378], [0.256, 2.201, -1.061], [-0.094, -0.521, 0.452], [0.023, -0.868, -0.452], [-0.493, -5.801, -1.375], [-0.053, -2.557, -0.56], [-1.078, 0.01, 1.335], [0.077, 0.069, -0.014], [-0.121, 0.305, 0.374]],
 "work": [[0.076], [0.11], [0.047], [0.001], [0.196], [0.126], [0.017], [0.178], [0.042], [0.01], [0.004], [0.017], [0.117], [0.05], [0.062], [-0.003], [0.0], [0.25], [0.096], [0.06], [0.003], [0.013]]}

Sum of the work: 1.474 eV. Energy above the relaxed shape: 1.482 eV